A relaxed molecule, calculated positions (Å). Atoms in the order of the SMILES, hydrogens last

15
C5H8ClN
N -0.625 -0.296 -2.891
C -0.869 -0.111 -1.530
C 0.056 -0.124 -0.564
C -0.264 0.186 0.840
C 0.482 -0.506 1.964
C 0.690 0.951 1.719
Cl 2.227 1.498 1.076
H -1.364 -0.771 -3.381
H 0.270 -0.711 -3.097
H -1.899 0.123 -1.293
H 1.088 -0.352 -0.806
H -1.306 0.409 1.027
H 1.286 -1.162 1.665
H -0.055 -0.801 2.853
H 0.284 1.665 2.417

Bonds of each atom but hydrogen, with their lengths:
N1: C2 1.395, H8 1.006, H9 1.008
C2: N1 1.395, C3 1.338, H10 1.083
C3: C2 1.338, C4 1.473, H11 1.084
C4: C3 1.473, C5 1.516, C6 1.506, H12 1.082
C5: C4 1.516, C6 1.492, H13 1.080, H14 1.080
C6: C4 1.506, C5 1.492, Cl7 1.754, H15 1.078
Cl7: C6 1.754

Double bond: C2=C3

SMILES: N/C=C/[C@H]1C[C@H]1Cl